**Computed electron affinities of radicals (isolated molecules, 298.15 K, ±0.5 kcal/mol)**

| radical | anion | electron affinity (kcal/mol) |
| --- | --- | --- |
| C=CC(C)(C)CC[NH] | C=CC(C)(C)CC[NH-] | 20.3 |
| C=CC(C)(C)C[NH] | C=CC(C)(C)C[NH-] | 21.7 |
| C=CC(C)(C)[CH]C#N | C=CC(C)(C)[CH-]C#N | 36.8 |
| C=CC(C)(C)[CH]C(N)=O | C=CC(C)(C)[CH-]C(N)=O | 38.8 |
| C=CC(C)(C)[CH]C(=O)O | C=CC(C)(C)[CH-]C(=O)O | 44.1 |
| C=CC(C)(C)[CH]C(C)=O | C=CC(C)(C)[CH-]C(C)=O | 44.7 |
| C=CC(C)(C)[CH]C=O | C=CC(C)(C)[CH-]C=O | 45.9 |
| [CH2]C(=O)CC(C)(C)C=C | C=CC(C)(C)CC([CH2-])=O | 46.2 |
| C=CC(C)(C)C[S] | C=CC(C)(C)C[S-] | 49.4 |
| C=CC(C)(C)CC([NH])=O | C=CC(C)(C)CC([NH-])=O | 67.3 |
| C=CC(C)(C)CC([O])=O | C=CC(C)(C)CC(=O)[O-] | 80.2 |